Geometry (computed, isolated molecules, Å, at the energy minimum):

**O=S(=O)(NCO)c1cccc(Br)c1, C7H8BrNO3S**

21
C7H8BrNO3S
H 3.423 -1.013 0.549
S 0.700 -0.529 1.375
H -3.774 0.298 -0.348
H 1.869 -0.856 -1.120
C -1.066 2.231 -0.932
H 1.949 -2.625 -1.196
C -0.104 1.533 -0.212
O 1.888 0.274 1.410
O 3.324 -1.804 0.007
C 2.039 -1.765 -0.540
C -2.749 0.636 -0.311
Br -0.569 3.808 -1.839
C -0.496 0.376 0.449
N 0.969 -1.850 0.444
C -2.382 1.796 -0.990
O 0.090 -1.005 2.571
H 0.916 1.879 -0.151
H 0.978 -2.682 1.021
H -2.083 -0.977 0.953
C -1.809 -0.082 0.413
H -3.112 2.358 -1.553

Rotational constants (GHz): 0.947, 0.268, 0.234

**CCc1nc(Br)c[nH]1, C5H7BrN2**

15
C5H7BrN2
C -1.501 0.825 -1.514
N -0.816 -0.280 -1.060
C -0.386 -0.019 0.204
C 0.445 -0.965 0.998
H 2.218 0.268 1.057
H 0.199 -0.813 2.047
H 2.205 -0.888 -0.273
N -0.750 1.187 0.588
C 1.941 -0.745 0.775
H 0.172 -1.991 0.745
Br -2.188 3.410 -0.415
H -1.957 0.882 -2.483
H -0.672 -1.135 -1.567
H 2.526 -1.443 1.371
C -1.437 1.704 -0.473

Rotational constants (GHz): 4.307, 0.618, 0.565